A distorted molecule: calculated positions (nm), displacements from the relaxed shape (nm), forces (kJ/mol/nm, ±9) and work on the way back, half of force times distance (kJ/mol); atoms in the order of the SMILES, hydrogens last

## C#C/N=C\C=C/COC

Positions:
C1 0.2443 0.3765 -0.1668
C2 0.1911 0.3226 -0.0726
N3 0.1358 0.2736 0.0396
C4 0.0741 0.1603 0.0367
C5 0.0580 0.0747 -0.0793
C6 -0.0130 -0.0392 -0.0803
C7 -0.0906 -0.0980 0.0329
O8 -0.0792 -0.2382 0.0240
C9 -0.1553 -0.3025 0.1237
H10 0.2910 0.4232 -0.2498
H11 0.0319 0.1286 0.1314
H12 0.1166 0.1142 -0.1882
H13 -0.0188 -0.0963 -0.1721
H14 -0.0549 -0.0631 0.1303
H15 -0.1961 -0.0687 0.0240
H16 -0.1426 -0.4094 0.1100
H17 -0.2613 -0.2772 0.1145
H18 -0.1210 -0.2745 0.2237

Displacements:
C1 0.0000 0.0000 0.0000
C2 0.0000 0.0000 0.0000
N3 0.0000 0.0000 0.0000
C4 0.0000 0.0000 0.0000
C5 0.0000 0.0000 0.0000
C6 0.0000 0.0000 0.0000
C7 0.0000 0.0000 0.0000
O8 0.0000 0.0000 0.0000
C9 0.0000 0.0000 0.0000
H10 0.0000 0.0000 0.0000
H11 0.0000 0.0000 0.0000
H12 0.0098 0.0066 -0.0181
H13 0.0000 0.0000 0.0000
H14 0.0000 0.0000 0.0000
H15 0.0000 0.0000 0.0000
H16 0.0000 0.0000 0.0000
H17 0.0000 0.0000 0.0000
H18 0.0000 0.0000 0.0000

Forces:
C1 25 30 -30
C2 -19 -11 56
N3 -2 -13 -12
C4 131 129 -212
C5 1587 1010 -3039
C6 109 70 -199
C7 -7 10 34
O8 15 8 -14
C9 -7 -3 -13
H10 1 3 1
H11 -14 -37 -14
H12 -1804 -1184 3411
H13 -9 -16 2
H14 -5 -4 8
H15 -3 1 3
H16 4 1 5
H17 -13 1 4
H18 8 2 12

Work:
C1 0.0
C2 0.0
N3 0.0
C4 0.0
C5 0.0
C6 0.0
C7 0.0
O8 0.0
C9 0.0
H10 0.0
H11 0.0
H12 43.6
H13 0.0
H14 0.0
H15 0.0
H16 0.0
H17 0.0
H18 0.0

Sum of the work: 43.6 kJ/mol. Energy above the relaxed shape: 53.4 kJ/mol